Enthalpies of isomers of C12H20N2O3S, calculated (isolated molecules, 298.15 K, ±1.2 kJ/mol)

| isomer | enthalpy above the lowest of these (kJ/mol) |
| --- | --- |
| O=C(N[C@@H]1[C@@H]2OCC[C@@H]2N[C@H]1CO)[C@H]1CCCS1 | 0.0 |
| O=C(N[C@@H]1[C@@H]2OCC[C@@H]2N[C@@H]1CO)[C@@H]1CCCS1 | 13.7 |
| O=C(N[C@@H]1[C@@H]2OCC[C@H]2N[C@@H]1CO)[C@H]1CCCS1 | 75.9 |
| O=C(N[C@@H]1[C@@H]2OCC[C@H]2N[C@H]1CO)[C@@H]1CCCS1 | 78.8 |